## Geometry, calculated (gas phase, Å, at the energy minimum)

### CO[C@@H](O[C@@H]1Nc2conc2CC[C@H]1Cl)C(C)C, C12H19ClN2O3

37
C12H19ClN2O3
N -2.33 1.88 -2.26
C 1.69 0.02 -1.86
O 0.86 -2.15 1.11
H -0.88 3.55 1.55
H -0.02 2.55 0.38
N -2.00 -0.33 0.55
H 0.91 -0.39 -2.51
H -0.83 -0.65 2.18
H 1.76 -0.89 2.50
H -0.05 -1.56 -0.54
Cl -2.37 1.57 3.03
O 0.37 0.07 0.66
H 1.35 0.98 -1.49
H 2.86 -2.01 1.66
H 3.42 -2.11 -1.85
H 1.78 -2.74 -1.90
C -2.19 1.64 -0.98
C 1.86 -1.90 2.08
H -0.09 1.57 2.59
H -2.14 -1.33 0.55
C 0.74 -1.18 0.11
O -2.38 0.64 -2.88
H 2.58 0.18 -2.47
H 2.76 -2.97 -0.46
H -2.26 -1.34 -2.29
H -3.06 2.73 0.61
C -0.87 0.06 1.35
C -0.95 1.47 1.94
C -0.94 2.63 0.96
H 2.75 -0.49 -0.07
H 1.72 -2.63 2.87
C -2.24 -0.32 -1.94
C -2.14 2.74 0.02
C -2.12 0.24 -0.72
C 2.00 -0.95 -0.72
H -2.10 3.69 -0.52
C 2.52 -2.27 -1.26

Rotational constants (GHz): 0.476, 0.335, 0.234

### CO[C@@H](O[C@H]1Nc2conc2CC[C@@H]1Cl)C(C)C, C12H19ClN2O3

37
C12H19ClN2O3
H -1.07 -2.21 1.56
C -0.53 -0.19 1.41
H 4.24 -0.03 0.20
C -1.56 2.78 -0.37
H 3.72 0.66 -1.33
H 0.11 -0.30 2.29
H 3.22 -2.88 -0.25
C -2.89 1.06 -0.23
C -3.56 -0.21 0.18
N -3.34 1.78 -1.23
O 1.41 1.34 -0.43
H 0.80 2.37 -2.06
H -0.83 3.57 -0.32
Cl -2.47 -1.12 3.05
H -2.00 -1.48 -0.58
H 1.97 -1.13 -1.53
C 0.99 1.34 -1.79
C 1.48 0.07 0.15
H -3.16 -2.29 0.47
H 0.07 0.76 -1.92
C -1.61 -1.27 1.49
C 2.53 -2.19 0.24
C -2.59 -1.37 0.33
H -4.31 -0.45 -0.57
H -4.08 -0.04 1.12
H -0.28 1.80 1.72
C -1.73 1.65 0.35
H 2.92 -1.98 1.24
H 1.77 0.94 -2.45
H 4.44 -0.95 -1.29
O -2.51 2.89 -1.31
H 1.57 -2.68 0.34
C 3.78 -0.26 -0.77
O 0.21 -0.53 0.25
C 2.41 -0.90 -0.56
H 1.87 0.26 1.16
N -1.02 1.17 1.46

Rotational constants (GHz): 0.493, 0.322, 0.225

### CO[C@@H](O[C@H]1Nc2conc2CC[C@H]1Cl)C(C)C, C12H19ClN2O3

37
C12H19ClN2O3
C 1.33 0.37 -0.85
H -3.15 0.08 2.99
C 2.98 0.34 1.01
H -0.78 0.77 2.35
C 2.45 -0.42 -0.19
H 2.59 -0.69 -3.04
O 0.82 -0.26 -2.02
H 3.27 1.36 0.75
H 2.22 0.40 1.79
C -0.84 1.18 -0.42
O -2.59 -2.86 0.54
H -1.56 0.02 -1.89
H 1.61 -2.36 -0.69
C -1.38 2.04 0.73
H 1.12 -0.46 -4.01
H -1.85 -2.68 -1.37
H 1.68 1.37 -1.13
C -2.67 -0.79 1.14
H 3.25 -0.49 -0.93
C 1.67 -0.10 -3.14
C -1.67 1.33 2.04
C -2.14 -2.13 -0.50
N -1.87 0.32 -0.97
H 1.93 0.95 -3.30
H -3.75 0.97 1.60
H 3.85 -0.16 1.42
H 1.20 -1.78 0.92
Cl -0.17 3.33 1.03
O 0.28 0.47 0.06
H -2.27 2.55 0.37
H -0.54 1.85 -1.22
C -2.89 0.41 1.99
H 2.82 -2.39 0.59
C 1.99 -1.83 0.18
C -2.18 -0.81 -0.20
H -1.84 2.10 2.79
N -2.90 -2.00 1.59

Rotational constants (GHz): 0.436, 0.351, 0.255

### CO[C@@H](Oc1c(NC(C)=O)cc(C)c(C)c1[N+](=O)[O-])OC(F)(F)F, C13H15F3N2O6

39
C13H15F3N2O6
C -0.89 0.41 3.30
H -0.24 -1.08 2.08
F 3.98 -1.45 0.71
H 0.30 -3.64 -1.74
C -0.52 -0.48 4.46
H -0.80 3.01 -3.27
C -1.03 1.47 -1.81
F 2.86 0.37 0.66
F 3.24 -0.60 2.55
H 1.88 -1.31 -0.84
H -2.13 4.08 0.08
O -1.21 -1.12 -3.34
C -1.23 1.73 0.59
H -1.00 -0.11 5.36
O 1.60 -3.23 -0.17
H -0.81 -1.52 4.28
N -0.26 -0.69 -2.69
C -0.57 0.18 -1.56
C -0.40 -0.35 -0.29
H 0.56 -0.45 4.60
H -2.24 2.03 -3.49
C 1.35 -3.75 -1.48
O 0.92 -0.93 -2.93
C 1.38 -1.90 -0.07
O 1.82 -1.52 1.22
C -1.19 2.00 -3.21
C -1.35 2.24 -0.69
O -0.01 -1.66 -0.12
H -1.50 2.32 1.45
H 1.97 -3.25 -2.21
N -0.64 -0.16 2.08
C -1.85 3.65 -0.87
H -2.72 3.68 -1.53
H -0.67 1.39 -3.94
H -1.08 4.28 -1.32
C -0.76 0.43 0.82
H 1.61 -4.80 -1.43
O -1.33 1.54 3.46
C 2.96 -0.81 1.28

Rotational constants (GHz): 0.265, 0.228, 0.154

### CO[C@@H](Oc1ccccc1)c1ccnnc1C, C13H14N2O2

31
C13H14N2O2
C 0.38 0.26 0.28
H 0.40 -2.22 0.86
C 0.17 3.82 -0.98
C -1.65 -3.24 -2.25
H 0.09 -4.60 0.31
H -1.23 -5.27 -1.67
C -0.14 2.47 -0.85
H -0.39 4.47 -1.64
H 1.30 -0.31 0.14
C -0.34 -3.85 -0.34
C -0.15 -2.50 -0.02
C 1.66 2.39 0.70
H -1.40 0.32 3.01
O -0.58 -0.18 -0.66
C -1.09 -4.23 -1.44
H 2.03 1.34 2.53
H -0.94 2.02 -1.42
C -1.47 -1.90 -1.96
H -2.05 0.30 1.36
C -0.71 -1.53 -0.85
N 1.89 3.70 0.52
H 3.04 0.83 1.19
C -1.22 0.63 1.99
N 1.15 4.42 -0.31
C 2.57 1.70 1.66
H -1.89 -1.13 -2.59
O -0.00 0.00 1.60
H -2.24 -3.52 -3.12
C 0.62 1.72 0.02
H 3.35 2.39 1.97
H -1.14 1.72 1.95

Rotational constants (GHz): 1.110, 0.256, 0.233

### CO[C@@H](Oc1cccnc1)n1cnnn1, C8H9N5O2

24
C8H9N5O2
H 2.35 0.43 -0.37
C -0.71 -1.12 1.52
H -0.79 2.55 -0.17
O -1.31 0.65 0.03
H -0.87 -0.46 2.36
C -0.12 -3.22 0.54
C -0.32 -2.44 1.67
N 0.66 1.94 1.91
H -1.01 2.72 -2.53
O 0.25 1.40 -1.53
C -0.67 1.68 -2.58
N -0.29 -2.77 -0.70
C -0.67 -1.50 -0.85
N 1.75 1.61 2.52
H 0.19 -4.25 0.63
H -1.53 1.01 -2.54
H -0.16 -2.86 2.66
C -0.31 1.58 -0.28
H -0.81 -1.15 -1.86
H -0.12 1.52 -3.51
C 1.99 0.88 0.53
N 0.79 1.49 0.64
N 2.60 0.95 1.69
C -0.88 -0.65 0.23

Rotational constants (GHz): 0.818, 0.616, 0.426